Calculated enthalpies of isomers (gas phase, 298.15 K)

**C8H14F3NO2 (±3 kJ/mol)**

isomer: enthalpy above the lowest of these (kJ/mol)
C[C@H](O[C@@H]1CCCNC1)OC(F)(F)F: 0.0
CO[C@]1(OC(F)(F)F)C[C@H](C(C)C)N1: 53.9

**C11H13BO4 (±3 kJ/mol)**

Cc1ccc([C@H]2COC(=O)[C@@H]2B(O)O)cc1: 0.0
Cc1ccc(CC(=O)/C=C(\O)B(O)O)cc1: 54.5
Cc1ccc(CC(=O)C(=O)CB(O)O)cc1: 59.5
Cc1ccc(COC(=O)/C=C\B(O)O)cc1: 64.6
O=C(/C=C/Cc1ccccc1)OCB(O)O: 87.1
O=C(/C=C\[C@H](O)B(O)O)Cc1ccccc1: 120.0
C=C(CO/C=C\Oc1ccccc1)B(O)O: 259.7

**C13H17N3O2S (±3 kJ/mol)**

O=C(O)[C@H]1CC[C@]2(S)NC[C@]2(Cc2cnccn2)C1: 0.0
COC(=O)[C@H]1Cc2cnnnc2[C@@H]2CCC[C@H](S)[C@H]21: 68.8
C=C(Cc1ccnnc1)[C@](C)(CC#N)CS(C)(=O)=O: 173.4

**C13H23ClN3OPS (±1.3 kJ/mol)**

CP(C)N(NCCOc1cccs1)[C@H](Cl)[C@@H]1CCNC1: 0.0
CP(C)N(NCCOc1cccs1)[C@H](Cl)[C@H]1CCNC1: 9.4